**Conformers, computed (isolated molecules, atoms numbered as in the SMILES, hydrogens last, ±0.1 kcal/mol)**

N#C[C@H]1CC[C@H](CC(=O)O)C1=O:

conformer: shape | relative energy (kcal/mol)
1: C5-C6-C7-C8 -64°; C6-C7-C8-O9 -6°; C7-C8-O10-H21 178° | 0.00
2: C5-C6-C7-C8 71°; C6-C7-C8-O9 6°; C7-C8-O10-H21 -179° | 1.52
3: C5-C6-C7-C8 -60°; C6-C7-C8-O9 -8°; C7-C8-O10-H21 178° | 1.65
4: C5-C6-C7-C8 168°; C6-C7-C8-O9 -31°; C7-C8-O10-H21 179° | 2.80
5: C5-C6-C7-C8 63°; C6-C7-C8-O9 -120°; C7-C8-O10-H21 179° | 2.86

N#C[C@H]1C(=O)OC[C@H]1c1ccncc1:

conformer: shape; relative energy (kcal/mol)
1: C7-C8-C9-C10 46°; 0.00
2: C7-C8-C9-C10 37°; 0.06

N#Cc1[nH]c(C(F)(F)F)cc1CO[C@H](c1cocn1)[N+](=O)[O-]:

conformer: shape | relative energy (kcal/mol)
1: N4-C5-C6-F7 171°; C10-C11-C12-O13 177°; C11-C12-O13-C14 -98°; C12-O13-C14-C15 42°; O13-C14-C15-C16 105° | 0.00
2: N4-C5-C6-F7 -157°; C10-C11-C12-O13 -68°; C11-C12-O13-C14 -63°; C12-O13-C14-C15 -156°; O13-C14-C15-C16 -88° | 0.01
3: N4-C5-C6-F7 -178°; C10-C11-C12-O13 -177°; C11-C12-O13-C14 -103°; C12-O13-C14-C15 43°; O13-C14-C15-C16 104° | 0.03
4: N4-C5-C6-F7 40°; C10-C11-C12-O13 -48°; C11-C12-O13-C14 -84°; C12-O13-C14-C15 38°; O13-C14-C15-C16 -99° | 0.03
5: N4-C5-C6-F7 -40°; C10-C11-C12-O13 128°; C11-C12-O13-C14 -80°; C12-O13-C14-C15 36°; O13-C14-C15-C16 -99° | 0.80

CC[C@H]1C[C@H](C(=O)OC)CCCN[C@@H]1OCN1CCCC1:

1: C1-C2-C3-C4 173°; C4-C5-C6-O7 -96°; C5-C6-O8-C9 -176°; N13-C14-O15-C16 86°; C14-O15-C16-N17 -70° | 0.00
2: C1-C2-C3-C4 63°; C4-C5-C6-O7 -105°; C5-C6-O8-C9 -178°; N13-C14-O15-C16 71°; C14-O15-C16-N17 109° | 2.04
3: C1-C2-C3-C4 -57°; C4-C5-C6-O7 -26°; C5-C6-O8-C9 177°; N13-C14-O15-C16 99°; C14-O15-C16-N17 -65° | 2.40
4: C1-C2-C3-C4 -68°; C4-C5-C6-O7 142°; C5-C6-O8-C9 -177°; N13-C14-O15-C16 72°; C14-O15-C16-N17 73° | 2.64
5: C1-C2-C3-C4 -72°; C4-C5-C6-O7 134°; C5-C6-O8-C9 -178°; N13-C14-O15-C16 68°; C14-O15-C16-N17 -174° | 4.26

C[C@H]1NCC[C@H]([N+](=O)[O-])[C@H]1S(C)(=O)=O:

1: C5-C6-N7-O8 24°; C6-C10-S11-C12 -147°; C1 on C2 equatorial; N7 on C6 axial; S11 on C10 axial; hydrogen bond N3-H···O13 2.25 Å | 0.00
2: C5-C6-N7-O8 -77°; C6-C10-S11-C12 -83°; C1 on C2 axial; N7 on C6 equatorial; S11 on C10 equatorial | 1.27
3: C5-C6-N7-O8 33°; C6-C10-S11-C12 83°; C1 on C2 equatorial; N7 on C6 axial; S11 on C10 axial | 1.81
4: C5-C6-N7-O8 -167°; C6-C10-S11-C12 -46°; C1 on C2 equatorial; N7 on C6 axial; S11 on C10 axial | 2.69
5: C5-C6-N7-O8 -56°; C6-C10-S11-C12 41°; C1 on C2 axial; N7 on C6 equatorial; S11 on C10 equatorial | 4.08

C[C@H]1NCC[C@H]([N+](=O)[O-])[C@@H]1S(C)(=O)=O:

1: C5-C6-N7-O8 -99°; C6-C10-S11-C12 -98°; C1 on C2 equatorial; N7 on C6 axial; S11 on C10 equatorial | 0.00
2: C5-C6-N7-O8 70°; C6-C10-S11-C12 130°; C1 on C2 equatorial; N7 on C6 axial; S11 on C10 equatorial | 1.68
3: C5-C6-N7-O8 69°; C6-C10-S11-C12 130°; C1 on C2 equatorial; N7 on C6 axial; S11 on C10 equatorial | 2.78
4: C5-C6-N7-O8 -58°; C6-C10-S11-C12 42°; C1 on C2 equatorial; N7 on C6 axial; S11 on C10 equatorial | 3.30
5: C5-C6-N7-O8 156°; C6-C10-S11-C12 -54°; C1 on C2 axial; N7 on C6 equatorial; S11 on C10 axial | 3.34